**Computed tautomeric equilibria (gas phase, 298.15 K, machine-learned potential, ±2 kJ/mol)**

{"tautomer_a": "CSC1CC(C(C)C)C(=O)O1", "tautomer_b": "CSC1CC(C(C)C)=C(O)O1", "delta_h_a_to_b_kj_per_mol": 101.3, "delta_g_a_to_b_kj_per_mol": 98.0, "b_at_equilibrium": "<1"}